Enthalpies of isomers of C10H12FNO2, calculated (gas phase, 298.15 K, from a machine-learned potential, ±1 kJ/mol):

isomer: enthalpy above the lowest of these (kJ/mol)
N[C@](O)(C[C@H]1CO1)c1ccc(F)cc1: 0.0
N[C@](O)(C[C@@H]1CO1)c1ccc(F)cc1: 1.7